## Tautomeric equilibria, computed (gas phase, 298.15 K, from a machine-learned potential, ±0.018 eV)

tautomer A: tautomer B | ΔH (A to B) (eV) | ΔG (A to B) (eV) | B at equilibrium (%)
C=C(O)c1ccc(F)o1: CC(=O)c1ccc(F)o1 | -0.530 | -0.552 | >99
C=C(O)C1C=CC(=N)O1: CC(=O)c1ccc(N)o1 | -0.785 | -0.823 | >99
CC(O)=C1C=CC(=N)O1: CC(=O)c1ccc(N)o1 | -0.365 | -0.404 | >99
CC(=O)C1C=CC(=N)O1: CC(=O)c1ccc(N)o1 | -0.275 | -0.294 | >99
C=C(O)c1ccc(N)o1: CC(=O)c1ccc(N)o1 | -0.571 | -0.589 | >99
C=C(O)c1ccco1: CC(=O)c1ccco1 (2-acetylfuran) | -0.522 | -0.544 | >99
CC(C)C1=CCC(=N)O1: CC(C)c1ccc(N)o1 | -0.065 | -0.085 | 96
CC(C)C1=CCC(=S)O1: CC(C)c1ccc(S)o1 | -0.147 | -0.163 | >99
CCC1=CCC(=S)O1: CCc1ccc(S)o1 | -0.142 | -0.168 | >99
CN(C)C1=CCC(=S)O1: CN(C)c1ccc(S)o1 | -0.093 | -0.113 | 99
COC1=CCC(=S)O1: COc1ccc(S)o1 | -0.107 | -0.124 | >99